**Effects of one substituent, computed (gas phase, 298.15 K, from a machine-learned potential, ±0.5 kcal/mol)**

**Deprotonation enthalpy**

{"substituent": "nitro", "molecule": "CC(=O)OCCC(C)[N+](=O)[O-]", "product": "CC(=O)OCC[C-](C)[N+](=O)[O-]", "deprotonation_enthalpy_kcal_per_mol": 350.7}
{"substituent": "cyano", "molecule": "CC(=O)OCCC(C)C#N", "product": "CC(=O)OCC[C-](C)C#N", "deprotonation_enthalpy_kcal_per_mol": 371.0}
{"substituent": "acetyl", "molecule": "CC(=O)OCCC(C)C(C)=O", "product": "CC(=O)OCC[C-](C)C(C)=O", "deprotonation_enthalpy_kcal_per_mol": 364.1}
{"substituent": "carboxy", "molecule": "CC(=O)OCCC(C)C(=O)O", "product": "CC(=O)OCC[C-](C)C(=O)O", "deprotonation_enthalpy_kcal_per_mol": 364.9}
{"substituent": "formyl", "molecule": "CC(=O)OCCC(C)C=O", "product": "CC(=O)OCC[C-](C)C=O", "deprotonation_enthalpy_kcal_per_mol": 356.3}
{"substituent": "carbamoyl", "molecule": "CC(=O)OCCC(C)C(N)=O", "product": "CC(=O)OCC[C-](C)C(N)=O", "deprotonation_enthalpy_kcal_per_mol": 371.3}
{"substituent": "methylsulfonyl", "molecule": "CC(=O)OCCC(C)S(C)(=O)=O", "product": "CC(=O)OCC[C-](C)S(C)(=O)=O", "deprotonation_enthalpy_kcal_per_mol": 364.9}
{"substituent": "methoxycarbonyl", "molecule": "COC(=O)C(C)CCOC(C)=O", "product": "COC(=O)[C-](C)CCOC(C)=O", "deprotonation_enthalpy_kcal_per_mol": 368.2}

{"substituent": "amino", "molecule": "Nc1cc(CO)[nH]n1", "product": "Nc1cc(CO)[n-]n1", "deprotonation_enthalpy_kcal_per_mol": 347.7}
{"substituent": "trifluoromethyl", "molecule": "OCc1cc(C(F)(F)F)n[nH]1", "product": "OCc1cc(C(F)(F)F)n[n-]1", "deprotonation_enthalpy_kcal_per_mol": 333.5}
{"substituent": "carboxy", "molecule": "O=C(O)c1cc(CO)[nH]n1", "product": "O=C(O)c1cc(CO)[n-]n1", "deprotonation_enthalpy_kcal_per_mol": 327.8}
{"substituent": "H", "molecule": "OCc1ccn[nH]1", "product": "OCc1ccn[n-]1", "deprotonation_enthalpy_kcal_per_mol": 346.5}
{"substituent": "chloro", "molecule": "OCc1cc(Cl)n[nH]1", "product": "OCc1cc(Cl)n[n-]1", "deprotonation_enthalpy_kcal_per_mol": 337.6}
{"substituent": "mercapto", "molecule": "OCc1cc(S)n[nH]1", "product": "OCc1cc(S)n[n-]1", "deprotonation_enthalpy_kcal_per_mol": 339.9}
{"substituent": "4-nitrophenyl", "molecule": "O=[N+]([O-])c1ccc(-c2cc(CO)[nH]n2)cc1", "product": "O=[N+]([O-])c1ccc(-c2cc(CO)[n-]n2)cc1", "deprotonation_enthalpy_kcal_per_mol": 330.3}
{"substituent": "methoxy", "molecule": "COc1cc(CO)[nH]n1", "product": "COc1cc(CO)[n-]n1", "deprotonation_enthalpy_kcal_per_mol": 345.8}
{"substituent": "acetamido", "molecule": "CC(=O)Nc1cc(CO)[nH]n1", "product": "CC(=O)Nc1cc(CO)[n-]n1", "deprotonation_enthalpy_kcal_per_mol": 338.8}
{"substituent": "methoxycarbonyl", "molecule": "COC(=O)c1cc(CO)[nH]n1", "product": "COC(=O)c1cc(CO)[n-]n1", "deprotonation_enthalpy_kcal_per_mol": 336.5}

**Exchange of chlorine for hydroxyl with O**

{"substituent": "4-fluorophenyl", "molecule": "CCC(Cl)c1ccc(F)cc1", "product": "CCC(O)c1ccc(F)cc1 + Cl", "reaction_enthalpy_kcal_per_mol": 4.5}
{"substituent": "bromo", "molecule": "CCC(Cl)Br", "product": "CCC(O)Br + Cl", "reaction_enthalpy_kcal_per_mol": -0.7}
{"substituent": "aminomethyl", "molecule": "CCC(Cl)CN", "product": "CCC(O)CN + Cl", "reaction_enthalpy_kcal_per_mol": 3.8}
{"substituent": "propynyl", "molecule": "CC#CC(Cl)CC", "product": "CC#CC(O)CC + Cl", "reaction_enthalpy_kcal_per_mol": 4.3}
{"substituent": "methoxy", "molecule": "CCC(Cl)OC", "product": "CCC(O)OC + Cl", "reaction_enthalpy_kcal_per_mol": 1.3}
{"substituent": "isopropenyl", "molecule": "C=C(C)C(Cl)CC", "product": "C=C(C)C(O)CC + Cl", "reaction_enthalpy_kcal_per_mol": 5.2}
{"substituent": "2-furyl", "molecule": "CCC(Cl)c1ccco1", "product": "CCC(O)c1ccco1 + Cl", "reaction_enthalpy_kcal_per_mol": 5.0}
{"substituent": "dimethylamino", "molecule": "CCC(Cl)N(C)C", "product": "CCC(O)N(C)C + Cl", "reaction_enthalpy_kcal_per_mol": 6.9}
{"substituent": "benzyl", "molecule": "CCC(Cl)Cc1ccccc1", "product": "CCC(O)Cc1ccccc1 + Cl", "reaction_enthalpy_kcal_per_mol": 4.4}
{"substituent": "2-thienyl", "molecule": "CCC(Cl)c1cccs1", "product": "CCC(O)c1cccs1 + Cl", "reaction_enthalpy_kcal_per_mol": 4.2}
{"substituent": "methyl", "molecule": "CCC(C)Cl", "product": "CCC(C)O + Cl", "reaction_enthalpy_kcal_per_mol": 5.8}
{"substituent": "fluoro", "molecule": "CCC(F)Cl", "product": "CCC(O)F + Cl", "reaction_enthalpy_kcal_per_mol": -2.8}
{"substituent": "dimethylphosphino", "molecule": "CCC(Cl)P(C)C", "product": "CCC(O)P(C)C + Cl", "reaction_enthalpy_kcal_per_mol": 7.8}
{"substituent": "chloro", "molecule": "CCC(Cl)Cl", "product": "CCC(O)Cl + Cl", "reaction_enthalpy_kcal_per_mol": -0.9}
{"substituent": "4-nitrophenyl", "molecule": "CCC(Cl)c1ccc([N+](=O)[O-])cc1", "product": "CCC(O)c1ccc([N+](=O)[O-])cc1 + Cl", "reaction_enthalpy_kcal_per_mol": 4.2}
{"substituent": "hydroxy", "molecule": "CCC(O)Cl", "product": "CCC(O)O + Cl", "reaction_enthalpy_kcal_per_mol": 0.2}
{"substituent": "ethynyl", "molecule": "C#CC(Cl)CC", "product": "C#CC(O)CC + Cl", "reaction_enthalpy_kcal_per_mol": 3.9}
{"substituent": "2-oxopropyl", "molecule": "CCC(Cl)CC(C)=O", "product": "CCC(O)CC(C)=O + Cl", "reaction_enthalpy_kcal_per_mol": 2.9}
{"substituent": "cyclobutyl", "molecule": "CCC(Cl)C1CCC1", "product": "CCC(O)C1CCC1 + Cl", "reaction_enthalpy_kcal_per_mol": 6.2}
{"substituent": "acetyl", "molecule": "CCC(Cl)C(C)=O", "product": "CCC(O)C(C)=O + Cl", "reaction_enthalpy_kcal_per_mol": 1.0}